Electron affinities of radicals (calculated, isolated molecules, 298.15 K, ±0.5 kcal/mol)

{"radical": "CSCC=C=CCC[O]", "anion": "CSCC=C=CCC[O-]", "electron_affinity_kcal_per_mol": 54.0}
{"radical": "N#C[CH]C=C=CCC=O", "anion": "N#C[CH-]C=C=CCC=O", "electron_affinity_kcal_per_mol": 47.4}
{"radical": "N#CCC=C=C[CH]C=O", "anion": "N#CCC=C=C[CH-]C=O", "electron_affinity_kcal_per_mol": 53.4}
{"radical": "[NH]CC=C=CC1CO1", "anion": "[NH-]CC=C=CC1CO1", "electron_affinity_kcal_per_mol": 26.9}
{"radical": "NCCC=C=C[O]", "anion": "NCCC=C=C[O-]", "electron_affinity_kcal_per_mol": 48.2}
{"radical": "O=C[CH]C=C=C[N+](=O)[O-]", "anion": "O=C[CH-]C=C=C[N+](=O)[O-]", "electron_affinity_kcal_per_mol": 65.1}
{"radical": "[O]CC=C=CC[N+](=O)[O-]", "anion": "O=[N+]([O-])CC=C=CC[O-]", "electron_affinity_kcal_per_mol": 56.0}
{"radical": "[O]B(O)CC=C=CCO", "anion": "[O-]B(O)CC=C=CCO", "electron_affinity_kcal_per_mol": 76.8}
{"radical": "[O]CCCC=C=CCF", "anion": "[O-]CCCC=C=CCF", "electron_affinity_kcal_per_mol": 48.7}